Enthalpies of isomers (calculated, gas phase, 298.15 K):

C5H5N3O2S (±2 kJ/mol):

isomer	relative enthalpy (kJ/mol)
CC(=O)O/N=C/c1nncs1	69
CS(=O)(=O)c1cc(C#N)[nH]n1	0

C20H18FNO2 (±1.4 kJ/mol):

isomer	relative enthalpy (kJ/mol)
OCC/C=C/c1cc(F)cnc1[C@H](O)c1cccc2ccccc12	0
OCC/C=C\c1cc(F)cnc1[C@H](O)c1cccc2ccccc12	10

C6H15ClO2Si (±1.9 kJ/mol):

isomer	relative enthalpy (kJ/mol)
CO[C@](O)(Cl)C[Si](C)(C)C	39
C[Si](C)(C)CC(O)(O)CCl	0
C[Si](C)(C)C(O)(O)CCCl	35
CO[C@](O)(CCl)[Si](C)(C)C	87

C8H18N2OSi (±2 kJ/mol):

isomer	relative enthalpy (kJ/mol)
COCC[C@](N)(C#N)[Si](C)(C)C	109
CN(/C=C/C(N)=O)C[Si](C)(C)C	51
CN(C)[C@H]1NC(=O)[C@@H]1[Si](C)(C)C	83
CN(C)[C@](O)(C#N)C[Si](C)(C)C	103
C/N=C(\C[Si](C)(C)C)NC(C)=O	0
CN(/C=C/[Si](C)(C)C)CC(N)=O	46

C6H12N2O (±1.7 kJ/mol):

isomer	relative enthalpy (kJ/mol)
CC(=O)N1CCCNC1	45
N[C@H]1CC[C@@H](/C=N/O)C1	211
NC(=O)[C@H]1CCCNC1	0
CC(=O)[C@H]1CCNCN1	96
C1C[C@H]2NCO[C@H]2CN1	124
O/N=C/C[C@H]1CCCN1	237

C8H14O (±0.8 kJ/mol):

isomer	relative enthalpy (kJ/mol)
CC/C=C\C=C\CCO	5
CC/C=C\C=C/CCO	10
CC/C=C/C=C\CCO	4
CC/C=C/C=C/CCO	0